# Reaction enthalpies from bond strengths (calculated, isolated molecules, 298.15 K, bond dissociation enthalpies in kcal/mol, from a machine-learned potential, ±0.6 kcal/mol)

Cc1ccc(C=COCc2ccc(C)cc2)cc1 + CCl -> C + Cc1ccc(C=COCc2ccc(CCl)cc2)cc1: ΔH -3.1 kcal/mol
  broken: H-C in Cc1ccc(C=COCc2ccc(C)cc2)cc1 89.4, C-Cl in CCl 83.6
  formed: H-C in C 104.7, C-Cl in Cc1ccc(C=COCc2ccc(CCl)cc2)cc1 71.4

O=[N+]([O-])CC=CCF + N -> NC=CCF + C[N+](=O)[O-]: ΔH 3.3 kcal/mol
  broken: C-C in O=[N+]([O-])CC=CCF 100.9, N-H in N 107.2
  formed: C-N in NC=CCF 103.8, C-H in C[N+](=O)[O-] 101.0